# Computed isomers (isolated molecules, 298.15 K)

## C10H12OS (±0.2 kcal/mol)

isomer	relative enthalpy (kcal/mol)
CS/C(=C\c1ccco1)C1CC1	0.5
CS/C(=C/c1ccco1)C1CC1	0.0

## C8H11NO3 (±0.2 kcal/mol)

isomer	relative enthalpy (kcal/mol)
C[C@@H](C[C@@H]1CO1)OC(=O)CC#N	0.6
C[C@@H](C[C@H]1CO1)OC(=O)CC#N	0.0

## C5H13O5P (±0.5 kcal/mol)

isomer	relative enthalpy (kcal/mol)
CC(C)[C@@H](O)COP(=O)(O)O	0.0
CC(C)[C@@H](CO)OP(=O)(O)O	0.0